Reaction enthalpies from bond strengths (computed, gas phase, 298.15 K, bond dissociation enthalpies in kcal/mol, ±0.5 kcal/mol)

SCC=Cc1ccncc1 + chlorine, ClCl -> SCC=CCl + Clc1ccncc1; broken C-C in SCC=Cc1ccncc1 116.6, Cl-Cl in chlorine, ClCl 57.8; formed C-Cl in SCC=CCl 95.4, C-Cl in Clc1ccncc1 96.0; ΔH 174.4 - 191.4 = -17.0 kcal/mol

[N-]=[N+]=NC=CCC1CC1 + hydrogen, [H][H] -> cyclopropane, C1CC1 + CC=CN=[N+]=[N-]; broken C-C in [N-]=[N+]=NC=CCC1CC1 81.0, H-H in hydrogen, [H][H] 104.1; formed C-H in cyclopropane, C1CC1 108.7, C-H in CC=CN=[N+]=[N-] 84.6; ΔH 185.1 - 193.3 = -8.2 kcal/mol

[SiH3]CC=CCc1ccccc1 + bromine, BrBr -> [SiH3]CC=CBr + BrCc1ccccc1; broken C-C in [SiH3]CC=CCc1ccccc1 89.2, Br-Br in bromine, BrBr 46.0; formed C-Br in [SiH3]CC=CBr 81.9, C-Br in BrCc1ccccc1 58.5; ΔH 135.2 - 140.4 = -5.2 kcal/mol

C#CC(C=O)C=CO + hydrogen peroxide, OO -> hydroxyacetylene, C#CO + O=CC(O)C=CO; broken C-C in C#CC(C=O)C=CO 92.0, O-O in hydrogen peroxide, OO 50.1; formed C-O in hydroxyacetylene, C#CO 122.4, C-O in O=CC(O)C=CO 68.3; ΔH 142.1 - 190.7 = -48.6 kcal/mol